## Acidities of CSc1cc(F)n[nH]1 (computed, isolated molecules, 298.15 K, ±0.02 eV)

| ion formed | atom | deprotonation enthalpy (eV) |
| --- | --- | --- |
| CSc1cc(F)n[n-]1 | N | 14.885 |